# Proton affinities of CC(=O)c1cnoc1, computed (isolated molecules, 298.15 K, from a machine-learned potential, ±1.9 kJ/mol)

ion formed: atom, proton affinity (kJ/mol)
- CC(=O)c1c[nH+]oc1: N, 832